Enthalpies of homolysis, computed (gas phase, 298.15 K, some bonds left out, machine-learned potential, ±2 kJ/mol)

**CSC1CCCN1C**

bond: radicals formed | enthalpy of homolysis (kJ/mol)
C-S: C[S] + CN1[CH]CCC1 | 278.0
C-S: methyl radical, [CH3] + CN1CCCC1[S] | 308.8
C-N: CSC1CCC[N]1 + methyl radical, [CH3] | 323.7
C-H: CS[C]1CCCN1C + hydrogen atom, [H] | 366.6
C-H: [CH2]N1CCCC1SC + hydrogen atom, [H] | 386.6
C-H: CSC1CC[CH]N1C + hydrogen atom, [H] | 387.9
C-H: [CH2]SC1CCCN1C + hydrogen atom, [H] | 392.7
C-H: CSC1[CH]CCN1C + hydrogen atom, [H] | 403.6
C-H: CSC1C[CH]CN1C + hydrogen atom, [H] | 409.5

**C=Cc1ccc(CO)[nH]1**

C-O: [CH2]c1ccc(C=C)[nH]1 + hydroxyl radical, [OH] | 324.5
C-H: C=Cc1ccc([CH]O)[nH]1 + hydrogen atom, [H] | 341.4
N-H: C=CC1=CC=C(CO)[N]1 + hydrogen atom, [H] | 368.2
C-H: C=[C]c1ccc(CO)[nH]1 + hydrogen atom, [H] | 434.9
O-H: C=Cc1ccc(C[O])[nH]1 + hydrogen atom, [H] | 440.1
C-C: C=Cc1cc[c][nH]1 + [CH2]O | 452.0
C-H: [CH]=Cc1ccc(CO)[nH]1 + hydrogen atom, [H] | 464.3
C-H: C=Cc1[c]cc(CO)[nH]1 + hydrogen atom, [H] | 499.8
C-H: C=Cc1c[c]c(CO)[nH]1 + hydrogen atom, [H] | 499.9
C-C: vinyl radical, [CH]=C + OCc1cc[c][nH]1 | 523.3

**NS(=O)(=O)C1([N+](=O)[O-])CC(O)NCC1(F)C(=O)Cc1nn[nH]n1**

C-C: NS(=O)(=O)C1([N+](=O)[O-])CC(O)NCC1(F)[C]=O + [CH2]c1nn[nH]n1 | 341.8
N-S: amino radical, [NH2] + O=C(Cc1nn[nH]n1)C1(F)CNC(O)CC1([N+](=O)[O-])[S](=O)=O | 344.8
C-C: NS(=O)(=O)C1([N+](=O)[O-])CC(O)NC[C]1F + O=[C]Cc1nn[nH]n1 | 352.6
C-H: NS(=O)(=O)C1([N+](=O)[O-])CC(O)NCC1(F)C(=O)[CH]c1nn[nH]n1 + hydrogen atom, [H] | 396.2
C-H: NS(=O)(=O)C1([N+](=O)[O-])C[C](O)NCC1(F)C(=O)Cc1nn[nH]n1 + hydrogen atom, [H] | 409.4
C-H: NS(=O)(=O)C1([N+](=O)[O-])[CH]C(O)NCC1(F)C(=O)Cc1nn[nH]n1 + hydrogen atom, [H] | 422.0
N-H: NS(=O)(=O)C1([N+](=O)[O-])CC(O)[N]CC1(F)C(=O)Cc1nn[nH]n1 + hydrogen atom, [H] | 425.9
O-H: NS(=O)(=O)C1([N+](=O)[O-])CC([O])NCC1(F)C(=O)Cc1nn[nH]n1 + hydrogen atom, [H] | 464.0
C-C: [CH2]C(=O)C1(F)CNC(O)CC1([N+](=O)[O-])S(N)(=O)=O + [c]1nn[nH]n1 | 472.0
N-H: [NH]S(=O)(=O)C1([N+](=O)[O-])CC(O)NCC1(F)C(=O)Cc1nn[nH]n1 + hydrogen atom, [H] | 476.8
N-H: NS(=O)(=O)C1([N+](=O)[O-])CC(O)NCC1(F)C(=O)CC1=N[N]N=N1 + hydrogen atom, [H] | 482.4

**COC(CSC)(OC)c1ccccc1**

C-C: CO[C](OC)c1ccccc1 + [CH2]SC | 302.0
C-S: COC(C[S])(OC)c1ccccc1 + methyl radical, [CH3] | 309.9
C-S: [CH2]C(OC)(OC)c1ccccc1 + C[S] | 310.7
C-O: methoxy radical, C[O] + CO[C](CSC)c1ccccc1 | 328.8
C-O: methyl radical, [CH3] + COC([O])(CSC)c1ccccc1 | 350.6
C-H: COC([CH]SC)(OC)c1ccccc1 + hydrogen atom, [H] | 390.6
C-H: [CH2]SCC(OC)(OC)c1ccccc1 + hydrogen atom, [H] | 394.7
C-H: [CH2]OC(CSC)(OC)c1ccccc1 + hydrogen atom, [H] | 405.0
C-C: CO[C](CSC)OC + phenyl radical, [c]1ccccc1 | 414.9
C-H: COC(CSC)(OC)c1c[c]ccc1 + hydrogen atom, [H] | 470.8
C-H: COC(CSC)(OC)c1cc[c]cc1 + hydrogen atom, [H] | 472.0
C-H: COC(CSC)(OC)c1[c]cccc1 + hydrogen atom, [H] | 476.7

**Cc1ccc(F)s1**

C-H: [CH2]c1ccc(F)s1 + hydrogen atom, [H] | 362.6
C-C: methyl radical, [CH3] + Fc1cc[c]s1 | 454.4
C-H: Cc1[c]cc(F)s1 + hydrogen atom, [H] | 482.2
C-H: Cc1c[c]c(F)s1 + hydrogen atom, [H] | 492.0
C-F: Cc1cc[c]s1 + fluorine atom, [F] | 518.9

**COC1CC(Br)C(=O)O1**

C-Br: COC1C[CH]C(=O)O1 + bromine atom, [Br] | 257.7
C-O: methyl radical, [CH3] + [O]C1CC(Br)C(=O)O1 | 357.4
C-H: COC1C[C](Br)C(=O)O1 + hydrogen atom, [H] | 383.0
C-O: methoxy radical, C[O] + O=C1O[CH]CC1Br | 386.0
C-H: CO[C]1CC(Br)C(=O)O1 + hydrogen atom, [H] | 410.6
C-H: [CH2]OC1CC(Br)C(=O)O1 + hydrogen atom, [H] | 411.8
C-H: COC1[CH]C(Br)C(=O)O1 + hydrogen atom, [H] | 413.0

**NC(C(=O)OCCl)[N+](=O)[O-]**

C-N: N[CH]C(=O)OCCl + O=[N+][O-] | 169.3
C-C: N[CH][N+](=O)[O-] + O=[C]OCCl | 306.4
C-H: N[C](C(=O)OCCl)[N+](=O)[O-] + hydrogen atom, [H] | 338.7
C-Cl: [CH2]OC(=O)C(N)[N+](=O)[O-] + chlorine atom, [Cl] | 342.1
C-O: NC(C([O])=O)[N+](=O)[O-] + [CH2]Cl | 372.0
C-N: amino radical, [NH2] + O=C([CH][N+](=O)[O-])OCCl | 376.4
C-O: NC([C]=O)[N+](=O)[O-] + [O]CCl | 406.0
C-H: NC(C(=O)O[CH]Cl)[N+](=O)[O-] + hydrogen atom, [H] | 413.3
N-H: [NH]C(C(=O)OCCl)[N+](=O)[O-] + hydrogen atom, [H] | 441.6

**C=CNC(C=C)SC**

C-S: C=C[CH]NC=C + C[S] | 216.5
C-N: C=C[NH] + C=C[CH]SC | 226.6
C-S: C=CNC([S])C=C + methyl radical, [CH3] | 310.4
C-H: C=CN[C](C=C)SC + hydrogen atom, [H] | 331.7
N-H: C=C[N]C(C=C)SC + hydrogen atom, [H] | 360.7
C-C: C=CN[CH]SC + vinyl radical, [CH]=C | 372.7
C-H: [CH2]SC(C=C)NC=C + hydrogen atom, [H] | 397.3
C-N: vinyl radical, [CH]=C + C=CC([NH])SC | 415.8
C-H: C=[C]NC(C=C)SC + hydrogen atom, [H] | 445.4
C-H: C=[C]C(NC=C)SC + hydrogen atom, [H] | 457.5
C-H: [CH]=CC(NC=C)SC + hydrogen atom, [H] | 468.6
C-H: [CH]=CNC(C=C)SC + hydrogen atom, [H] | 474.0